## Bond dissociation enthalpies (calculated, isolated molecules, 298.15 K, ±0.02 eV)

### O=C(O)Cn1cccc1

bond: radicals formed, bond dissociation enthalpy (eV)
C-O: O=[C]Cn1cccc1 + [OH] (hydroxyl radical), 4.715
C-C: O=[C]O + [CH2]n1cccc1, 3.576
C-N: [CH2]C(=O)O + C1=C[N]C=C1, 3.166
O-H: [O]C(=O)Cn1cccc1 + [H] (hydrogen atom), 4.774
C-H: O=C(O)[CH]n1cccc1 + [H] (hydrogen atom), 3.641
C-H: O=C(O)Cn1[c]ccc1 + [H] (hydrogen atom), 5.200
C-H: O=C(O)Cn1c[c]cc1 + [H] (hydrogen atom), 5.178

### C=CN1CCC(O)CC1

C-N: [CH]=C (vinyl radical) + OC1CC[N]CC1, 4.206
C-O: C=CN1CC[CH]CC1 + [OH] (hydroxyl radical), 4.166
C-H: [CH]=CN1CCC(O)CC1 + [H] (hydrogen atom), 4.872
C-H: C=[C]N1CCC(O)CC1 + [H] (hydrogen atom), 4.633
C-H: C=CN1[CH]CC(O)CC1 + [H] (hydrogen atom), 3.945
C-H: C=CN1C[CH]C(O)CC1 + [H] (hydrogen atom), 4.409
C-H: C=CN1CC[C](O)CC1 + [H] (hydrogen atom), 4.099
O-H: C=CN1CCC([O])CC1 + [H] (hydrogen atom), 4.600

### CSc1cc(Cl)on1

C-S: [CH3] (methyl radical) + [S]c1cc(Cl)on1, 3.176
C-S: C[S] + Clc1c[c]no1, 3.982
C-Cl: CSc1c[c]on1 + [Cl] (chlorine atom), 4.302
C-H: [CH2]Sc1cc(Cl)on1 + [H] (hydrogen atom), 4.170
C-H: CSc1[c]c(Cl)on1 + [H] (hydrogen atom), 5.327